A relaxed molecule, calculated positions (Å). Atoms in no particular order

atom x y z
C1 0.985 0.806 0.231
H2 1.542 1.459 2.218
N3 -0.892 -2.073 -2.267
C4 1.302 0.846 -2.558
H5 1.413 0.835 -3.632
S6 -1.430 -0.765 1.902
H7 -1.345 -2.720 -2.886
C8 1.678 1.845 -0.400
H9 0.021 -1.085 -0.088
H10 2.367 2.681 -2.247
H11 2.093 2.643 0.203
C12 0.068 -1.281 -2.826
H13 -1.886 -1.108 4.241
O14 0.467 -1.452 -3.963
C15 0.476 -0.227 -0.561
C16 -0.116 0.252 2.438
H17 -0.091 0.404 3.511
H18 -1.400 -1.765 -1.459
C19 -2.444 -0.723 3.390
C20 0.828 0.843 1.684
H21 -2.791 0.287 3.591
C22 1.833 1.867 -1.779
C23 0.619 -0.202 -1.946
H24 -3.299 -1.368 3.206

SMILES: CS/C=C\c1cccc(C(N)=O)c1